Geometry of ClC/C=C/c1cccc(Cc2ccccc2)c1, C16H15Cl, calculated (gas phase, Å, at the energy minimum):

Rotational constants (GHz): 0.594, 0.183, 0.153

32
ClC/C=C/c1cccc(Cc2ccccc2)c1 C16H15Cl
Cl -2.0414 1.2198 -5.5944
C -2.6872 1.7131 -3.9873
C -2.5534 0.6060 -3.0082
C -1.7712 0.6939 -1.9269
C -1.5801 -0.3358 -0.9000
C -2.1404 -1.6166 -0.9938
C -1.9224 -2.5470 0.0076
C -1.1451 -2.2207 1.1190
C -0.5774 -0.9571 1.2332
C 0.2614 -0.5841 2.4331
C 1.5993 0.0026 2.0571
C 2.5252 -0.7629 1.3453
C 3.7543 -0.2304 0.9809
C 4.0763 1.0815 1.3199
C 3.1619 1.8520 2.0255
C 1.9305 1.3126 2.3909
C -0.8001 -0.0295 0.2145
H -2.1288 2.5924 -3.6816
H -3.7247 1.9814 -4.1647
H -3.1238 -0.2902 -3.2183
H -1.2162 1.6138 -1.7699
H -2.7362 -1.8895 -1.8531
H -2.3528 -3.5352 -0.0748
H -0.9780 -2.9552 1.8959
H -0.2826 0.1368 3.0469
H 0.4086 -1.4735 3.0483
H 2.2733 -1.7792 1.0691
H 4.4610 -0.8358 0.4307
H 5.0322 1.4971 1.0342
H 3.4029 2.8713 2.2926
H 1.2206 1.9161 2.9424
H -0.3456 0.9522 0.2854